# Bond lengths and angles (calculated, gas phase, atoms numbered as in the SMILES, hydrogens last)

## CC(=O)N[C@@]12CCCCO[C@@H]1CCC2

bond: length (Å)
- C1-C2: 1.512
- C2=O3: 1.220
- C2-N4: 1.360
- N4-C5: 1.467
- C5-C6: 1.531
- C6-C7: 1.526
- C7-C8: 1.523
- C8-C9: 1.515
- C9-O10: 1.421
- O10-C11: 1.405
- C11-C12: 1.526
- C12-C13: 1.523
- C13-C14: 1.524
- C11-C5: 1.572
- C14-C5: 1.541

angle: value (degrees)
- C1-C2-O3: 121.6
- C1-C2-N4: 115.0
- O3-C2-N4: 123.4
- C2-N4-C5: 125.2
- N4-C5-C6: 111.2
- N4-C5-C11: 106.6
- N4-C5-C14: 109.6
- C6-C5-C11: 114.1
- C6-C5-C14: 111.0
- C11-C5-C14: 104.0
- C5-C6-C7: 116.0
- C6-C7-C8: 113.8
- C7-C8-C9: 114.1
- C8-C9-O10: 112.3

## CC(=O)N[C@@]12CCCCO[C@H]1CCC2

bond: length (Å)
- C1-C2: 1.511
- C2=O3: 1.221
- C2-N4: 1.357
- N4-C5: 1.461
- C5-C6: 1.524
- C6-C7: 1.528
- C7-C8: 1.529
- C8-C9: 1.526
- C9-O10: 1.423
- O10-C11: 1.413
- C11-C12: 1.529
- C12-C13: 1.544
- C13-C14: 1.538
- C11-C5: 1.541
- C14-C5: 1.528

angle: value (degrees)
- C1-C2-O3: 121.6
- C1-C2-N4: 114.9
- O3-C2-N4: 123.5
- C2-N4-C5: 124.6
- N4-C5-C6: 110.8
- N4-C5-C11: 105.2
- N4-C5-C14: 110.9
- C6-C5-C11: 114.0
- C6-C5-C14: 114.4
- C11-C5-C14: 100.9
- C5-C6-C7: 114.2
- C6-C7-C8: 113.1
- C7-C8-C9: 115.3
- C8-C9-O10: 116.0

## CC(=O)N[C@@]12CCCN[C@@]1(S)CN(C=O)CC2

bond: length (Å)
- C1-C2: 1.511
- C2=O3: 1.220
- C2-N4: 1.361
- N4-C5: 1.469
- C5-C6: 1.531
- C6-C7: 1.528
- C7-C8: 1.523
- C8-N9: 1.469
- N9-C10: 1.449
- C10-S11: 1.865
- C10-C12: 1.530
- C12-N13: 1.445
- N13-C14: 1.352
- C14=O15: 1.219
- N13-C16: 1.455
- C16-C17: 1.524
- C10-C5: 1.558
- C17-C5: 1.529

angle: value (degrees)
- C1-C2-O3: 121.3
- C1-C2-N4: 114.8
- O3-C2-N4: 123.8
- C2-N4-C5: 124.3
- N4-C5-C6: 109.7
- N4-C5-C10: 105.0
- N4-C5-C17: 109.9
- C6-C5-C10: 108.9
- C6-C5-C17: 112.9
- C10-C5-C17: 110.1
- C5-C6-C7: 110.3
- C6-C7-C8: 111.8
- C7-C8-N9: 110.8
- C8-N9-C10: 112.8